Geometry of CP(C)/N=C\C=C/[S@](C)=O, C6H12NOPS (calculated, gas phase, Å, at the energy minimum)

22
CP(C)/N=C\C=C/[S@](C)=O C6H12NOPS
H 2.37 -0.03 1.85
H 2.88 0.65 3.43
H 0.26 -1.74 -0.98
S 0.59 1.03 3.06
O 0.22 1.00 4.49
H -0.22 0.88 -3.82
C 2.11 0.08 2.91
H 1.97 -0.89 3.38
H -1.96 1.20 -3.84
C -0.92 -0.07 1.02
C 0.14 -1.28 -1.96
C -0.69 1.08 0.15
C -0.43 -0.19 2.26
N -0.87 1.12 -1.12
H 1.01 -0.67 -2.18
H -1.36 -0.35 -4.42
C -1.20 0.44 -3.68
H -0.37 2.00 0.63
H 0.06 -2.08 -2.70
H -0.66 -1.03 2.91
P -1.39 -0.27 -2.01
H -1.54 -0.87 0.62

Rotational constants (GHz): 2.782, 0.367, 0.354